Isomers of C14H24O2 (computed, gas phase, 298.15 K, ±0.3 kcal/mol):

| isomer | enthalpy above the lowest of these (kcal/mol) |
| --- | --- |
| CC(C)[C@]12C[C@@H]3CCC[C@H]3C[C@H]1COCO2 | 0.0 |
| CC(C)[C@]12C[C@H]3CCC[C@H]3C[C@H]1COCO2 | 1.5 |
| CC(C)[C@]12C[C@H]3CCC[C@@H]3C[C@@H]1COCO2 | 6.8 |
| CC(C)[C@]12C[C@@H]3CCC[C@H]3C[C@@H]1COCO2 | 9.1 |